Conformers of C[C@H]1CC[C@@H]([P@](C)[C@H](NN)S(C)(=O)=O)[C@H](C)C1, computed (isolated molecules, atoms numbered as in the SMILES, hydrogens last, machine-learned potential, ±0.4 kJ/mol)

conformer: shape, ΔE (kJ/mol)
1: C4-C5-P6-C7 40°; C5-P6-C8-N9 -64°; P6-C8-N9-N10 169°; C8-N9-N10-H32 -84°; P6-C8-S11-C12 56°; hydrogen bond N10-H···O14 2.08 Å, 0.00
2: C4-C5-P6-C7 -47°; C5-P6-C8-N9 -35°; P6-C8-N9-N10 156°; C8-N9-N10-H32 79°; P6-C8-S11-C12 -47°; C1 on C2 equatorial; P6 on C5 axial; C16 on C15 axial, 1.08
3: C4-C5-P6-C7 -46°; C5-P6-C8-N9 -34°; P6-C8-N9-N10 164°; C8-N9-N10-H32 36°; P6-C8-S11-C12 -45°; C1 on C2 equatorial; P6 on C5 axial; C16 on C15 axial; hydrogen bond N10-H···O14 2.22 Å, 1.58
4: C4-C5-P6-C7 42°; C5-P6-C8-N9 -128°; P6-C8-N9-N10 -45°; C8-N9-N10-H32 -74°; P6-C8-S11-C12 -178°, 4.40
5: C4-C5-P6-C7 -58°; C5-P6-C8-N9 -168°; P6-C8-N9-N10 84°; C8-N9-N10-H32 37°; P6-C8-S11-C12 -161°; C1 on C2 equatorial; P6 on C5 axial; C16 on C15 axial, 6.95